Conformers of C(=C/[C@@H]1C[C@@H]1c1ccco1)/C1CCC1 (calculated, gas phase, atoms numbered as in the SMILES, hydrogens last, ±0.1 kcal/mol)

conformer	shape	energy above the lowest (kcal/mol)
1	C1-C2-C3-C4 157°; C4-C5-C6-C7 21°; C2-C1-C11-C12 125°	0.00
2	C1-C2-C3-C4 178°; C4-C5-C6-C7 22°; C2-C1-C11-C12 137°	0.17
3	C1-C2-C3-C4 -152°; C4-C5-C6-C7 24°; C2-C1-C11-C12 -172°	0.37
4	C1-C2-C3-C4 -58°; C4-C5-C6-C7 21°; C2-C1-C11-C12 -132°	0.67
5	C1-C2-C3-C4 -60°; C4-C5-C6-C7 167°; C2-C1-C11-C12 123°	1.26